# Bonds broken and formed (computed, gas phase, 298.15 K, bond dissociation enthalpies in kJ/mol, machine-learned potential, ±2 kJ/mol)

COC(=O)CS(=O)(=O)O + Br -> CBr + O=C(O)CS(=O)(=O)O: ΔH -15.4 kJ/mol
  broken: C-O in COC(=O)CS(=O)(=O)O 389.9, Br-H in Br 364.7
  formed: C-Br in CBr 293.5, O-H in O=C(O)CS(=O)(=O)O 476.5

COCCS(=O)(=O)O + N -> NCCS(=O)(=O)O + CO: ΔH 0.0 kJ/mol
  broken: C-O in COCCS(=O)(=O)O 371.9, N-H in N 448.6
  formed: C-N in NCCS(=O)(=O)O 382.4, O-H in CO 438.1

N#CCS(=O)(=O)O + O -> N#CO + CS(=O)(=O)O: ΔH 55.0 kJ/mol
  broken: C-C in N#CCS(=O)(=O)O 489.0, O-H in O 496.4
  formed: C-O in N#CO 491.9, C-H in CS(=O)(=O)O 438.5

NCS(=O)(=O)O + C -> CN + CS(=O)(=O)O: ΔH 24.6 kJ/mol
  broken: N-C in NCS(=O)(=O)O 377.5, C-H in C 438.0
  formed: N-C in CN 352.4, C-H in CS(=O)(=O)O 438.5